# Bond strengths (calculated, gas phase, 298.15 K, from a machine-learned potential, ±0.6 kcal/mol)

## COC(=O)c1ccncc1OC(C)=O

bond  radicals formed                                   bond dissociation enthalpy (kcal/mol)
C-H   COC(=O)c1[c]cncc1OC(C)=O + [H] (hydrogen atom)    113.9
C-H   COC(=O)c1c[c]ncc1OC(C)=O + [H] (hydrogen atom)    108.6
C-H   COC(=O)c1ccn[c]c1OC(C)=O + [H] (hydrogen atom)    108.6
C-C   CO[C]=O + CC(=O)Oc1[c]ccnc1                       105.8
C-O   C[O] (methoxy radical) + CC(=O)Oc1cnccc1[C]=O     101.0
C-O   COC(=O)c1[c]cncc1 + CC([O])=O                     99.7
C-H   [CH2]OC(=O)c1ccncc1OC(C)=O + [H] (hydrogen atom)  99.7
C-H   [CH2]C(=O)Oc1cnccc1C(=O)OC + [H] (hydrogen atom)  99.1
C-C   COC(=O)c1ccncc1O[C]=O + [CH3] (methyl radical)    96.0
C-O   [CH3] (methyl radical) + CC(=O)Oc1cnccc1C([O])=O  88.9
C-O   COC(=O)c1ccncc1[O] + C[C]=O (acetyl radical)      79.8

## COC(=O)c1ccncc1S(C)(=O)=O

bond  radicals formed                                      bond dissociation enthalpy (kcal/mol)
C-H   COC(=O)c1[c]cncc1S(C)(=O)=O + [H] (hydrogen atom)    114.4
C-H   COC(=O)c1ccn[c]c1S(C)(=O)=O + [H] (hydrogen atom)    109.6
C-H   COC(=O)c1c[c]ncc1S(C)(=O)=O + [H] (hydrogen atom)    107.9
C-H   [CH2]S(=O)(=O)c1cnccc1C(=O)OC + [H] (hydrogen atom)  104.3
C-C   CO[C]=O + CS(=O)(=O)c1[c]ccnc1                       104.1
C-O   C[O] (methoxy radical) + CS(=O)(=O)c1cnccc1[C]=O     100.6
C-H   [CH2]OC(=O)c1ccncc1S(C)(=O)=O + [H] (hydrogen atom)  100.4
C-O   [CH3] (methyl radical) + CS(=O)(=O)c1cnccc1C([O])=O  91.0
C-S   COC(=O)c1[c]cncc1 + C[S](=O)=O                       79.4
C-S   COC(=O)c1ccncc1[S](=O)=O + [CH3] (methyl radical)    73.0

## COC(=O)c1cnccc1-c1ccccc1

bond  radicals formed                                     bond dissociation enthalpy (kcal/mol)
C-C   COC(=O)c1[c]ccnc1 + [c]1ccccc1 (phenyl radical)     115.2
C-H   COC(=O)c1cnc[c]c1-c1ccccc1 + [H] (hydrogen atom)    113.6
C-H   COC(=O)c1cnccc1-c1[c]cccc1 + [H] (hydrogen atom)    113.1
C-H   COC(=O)c1cnccc1-c1cc[c]cc1 + [H] (hydrogen atom)    113.0
C-H   COC(=O)c1cnccc1-c1c[c]ccc1 + [H] (hydrogen atom)    112.8
C-H   COC(=O)c1[c]nccc1-c1ccccc1 + [H] (hydrogen atom)    108.5
C-H   COC(=O)c1cn[c]cc1-c1ccccc1 + [H] (hydrogen atom)    107.7
C-C   CO[C]=O + [c]1cnccc1-c1ccccc1                       103.7
C-H   [CH2]OC(=O)c1cnccc1-c1ccccc1 + [H] (hydrogen atom)  99.8
C-O   C[O] (methoxy radical) + O=[C]c1cnccc1-c1ccccc1     98.3
C-O   [CH3] (methyl radical) + [O]C(=O)c1cnccc1-c1ccccc1  87.2

## COC(=O)c1cnccc1Br

bond  radicals formed                              bond dissociation enthalpy (kcal/mol)
C-H   COC(=O)c1cnc[c]c1Br + [H] (hydrogen atom)    114.6
C-H   COC(=O)c1[c]nccc1Br + [H] (hydrogen atom)    108.0
C-H   COC(=O)c1cn[c]cc1Br + [H] (hydrogen atom)    107.9
C-C   CO[C]=O + Brc1[c]cncc1                       104.1
C-H   [CH2]OC(=O)c1cnccc1Br + [H] (hydrogen atom)  99.6
C-O   C[O] (methoxy radical) + O=[C]c1cnccc1Br     98.1
C-O   [CH3] (methyl radical) + [O]C(=O)c1cnccc1Br  86.7
C-Br  COC(=O)c1[c]ccnc1 + [Br] (bromine atom)      77.6

## COC(=O)c1cnccc1C#N

bond  radicals formed                               bond dissociation enthalpy (kcal/mol)
C-C   COC(=O)c1[c]ccnc1 + [C]#N                     128.8
C-H   COC(=O)c1cnc[c]c1C#N + [H] (hydrogen atom)    115.2
C-H   COC(=O)c1[c]nccc1C#N + [H] (hydrogen atom)    109.2
C-H   COC(=O)c1cn[c]cc1C#N + [H] (hydrogen atom)    108.4
C-C   CO[C]=O + N#Cc1[c]cncc1                       106.0
C-O   C[O] (methoxy radical) + N#Cc1ccncc1[C]=O     100.7
C-H   [CH2]OC(=O)c1cnccc1C#N + [H] (hydrogen atom)  99.9
C-O   [CH3] (methyl radical) + N#Cc1ccncc1C([O])=O  89.7

## COC(=O)c1cnccc1C(=O)O

bond  radicals formed                                  bond dissociation enthalpy (kcal/mol)
C-H   COC(=O)c1cnc[c]c1C(=O)O + [H] (hydrogen atom)    114.7
O-H   COC(=O)c1cnccc1C([O])=O + [H] (hydrogen atom)    110.2
C-H   COC(=O)c1cn[c]cc1C(=O)O + [H] (hydrogen atom)    108.2
C-H   COC(=O)c1[c]nccc1C(=O)O + [H] (hydrogen atom)    107.6
C-C   CO[C]=O + O=C(O)c1[c]cncc1                       103.1
C-O   COC(=O)c1cnccc1[C]=O + [OH] (hydroxyl radical)   103.0
C-C   COC(=O)c1[c]ccnc1 + O=[C]O                       100.2
C-H   [CH2]OC(=O)c1cnccc1C(=O)O + [H] (hydrogen atom)  99.9
C-O   C[O] (methoxy radical) + O=[C]c1cnccc1C(=O)O     94.6
C-O   [CH3] (methyl radical) + [O]C(=O)c1cnccc1C(=O)O  89.1